# Tautomers, computed (isolated molecules, 298.15 K, ±2 kJ/mol)

tautomer A,tautomer B,ΔH (A to B) (kJ/mol),ΔG (A to B) (kJ/mol)
CC(=O)N1CCC(C#N)C1,C=C(O)N1CCC(C#N)C1,100,100
CC(=O)N1CCC(C(C)C)C1,C=C(O)N1CCC(C(C)C)C1,103,103